**Computed bond dissociation enthalpy by substituent (isolated molecules, 298.15 K, ±0.02 eV)**

substituent,molecule,product,bond dissociation enthalpy (eV)
dimethylphosphino,CP(C)C(CC(F)F)N=O,CP(C)C([CH]C(F)F)N=O + [H],4.339
aminomethyl,NCC(CC(F)F)N=O,NCC([CH]C(F)F)N=O + [H],4.375
H,O=NCCC(F)F,O=NC[CH]C(F)F + [H],4.383
acetamido,CC(=O)NC(CC(F)F)N=O,CC(=O)NC([CH]C(F)F)N=O + [H],4.433
cyanomethyl,N#CCC(CC(F)F)N=O,N#CCC([CH]C(F)F)N=O + [H],4.443
amino,NC(CC(F)F)N=O,NC([CH]C(F)F)N=O + [H],4.468

substituent,molecule,product,bond dissociation enthalpy (eV)
ethynyl,C#CCOC(=O)NCNC(C)=O,C#C[CH2] + CC(=O)NCNC([O])=O,3.269
mercapto,CC(=O)NCNC(=O)OCS,CC(=O)NCNC([O])=O + [CH2]S,3.650
acetyl,CC(=O)COC(=O)NCNC(C)=O,[CH2]C(C)=O + CC(=O)NCNC([O])=O,3.651
carboxy,CC(=O)NCNC(=O)OCC(=O)O,CC(=O)NCNC([O])=O + [CH2]C(=O)O,3.662
methoxycarbonyl,COC(=O)COC(=O)NCNC(C)=O,[CH2]C(=O)OC + CC(=O)NCNC([O])=O,3.673
cyclopropyl,CC(=O)NCNC(=O)OCC1CC1,CC(=O)NCNC([O])=O + [CH2]C1CC1,3.816
bromo,CC(=O)NCNC(=O)OCBr,CC(=O)NCNC([O])=O + [CH2]Br,3.827
trifluoromethyl,CC(=O)NCNC(=O)OCC(F)(F)F,CC(=O)NCNC([O])=O + [CH2]C(F)(F)F,3.858
nitro,CC(=O)NCNC(=O)OC[N+](=O)[O-],CC(=O)NCNC([O])=O + [CH2][N+](=O)[O-],3.899
ethyl,CCCOC(=O)NCNC(C)=O,[CH2]CC + CC(=O)NCNC([O])=O,3.927
isopropyl,CC(=O)NCNC(=O)OCC(C)C,CC(=O)NCNC([O])=O + [CH2]C(C)C,3.950
hydroxy,CC(=O)NCNC(=O)OCO,CC(=O)NCNC([O])=O + [CH2]O,4.094

substituent,molecule,product,bond dissociation enthalpy (eV)
carboxy,O=C(O)c1ccc[nH]1,O=C(O)c1[c]cc[nH]1 + [H],5.162
phenyl,c1ccc(-c2ccc[nH]2)cc1,[c]1cc[nH]c1-c1ccccc1 + [H],5.166
isopropyl,CC(C)c1ccc[nH]1,CC(C)c1[c]cc[nH]1 + [H],5.168
ethyl,CCc1ccc[nH]1,CCc1[c]cc[nH]1 + [H],5.169
cyclopropyl,c1c[nH]c(C2CC2)c1,[c]1cc[nH]c1C1CC1 + [H],5.172
H,c1cc[nH]c1,[c]1cc[nH]c1 + [H],5.174
dimethylamino,CN(C)c1ccc[nH]1,CN(C)c1[c]cc[nH]1 + [H],5.178
vinyl,C=Cc1ccc[nH]1,C=Cc1[c]cc[nH]1 + [H],5.179
methylthio,CSc1ccc[nH]1,CSc1[c]cc[nH]1 + [H],5.184
acetamido,CC(=O)Nc1ccc[nH]1,CC(=O)Nc1[c]cc[nH]1 + [H],5.199
chloro,Clc1ccc[nH]1,Clc1[c]cc[nH]1 + [H],5.234
nitro,O=[N+]([O-])c1ccc[nH]1,O=[N+]([O-])c1[c]cc[nH]1 + [H],5.273